Calculated conformers (isolated molecules, atoms numbered as in the SMILES, hydrogens last, ±0.004 eV)

**CCCOc1cccc(S(C)(=O)=O)c1**

{"conformer": "1", "shape": "C1-C2-C3-O4 63°; C2-C3-O4-C5 -177°; C3-O4-C5-C6 178°; C8-C9-S10-C11 85°", "relative_energy_ev": 0.000}
{"conformer": "2", "shape": "C1-C2-C3-O4 -64°; C2-C3-O4-C5 -179°; C3-O4-C5-C6 177°; C8-C9-S10-C11 85°", "relative_energy_ev": 0.001}
{"conformer": "3", "shape": "C1-C2-C3-O4 -179°; C2-C3-O4-C5 179°; C3-O4-C5-C6 -178°; C8-C9-S10-C11 -88°", "relative_energy_ev": 0.006}
{"conformer": "4", "shape": "C1-C2-C3-O4 179°; C2-C3-O4-C5 -178°; C3-O4-C5-C6 177°; C8-C9-S10-C11 85°", "relative_energy_ev": 0.006}
{"conformer": "5", "shape": "C1-C2-C3-O4 -64°; C2-C3-O4-C5 180°; C3-O4-C5-C6 1°; C8-C9-S10-C11 89°", "relative_energy_ev": 0.027}

**CCO[C@@H]1S[C@H]1CNc1cnccn1**

{"conformer": "1", "shape": "C1-C2-O3-C4 -178°; C2-O3-C4-S5 -80°; S5-C6-C7-N8 39°; C6-C7-N8-C9 177°; C7-N8-C9-C10 166°", "relative_energy_ev": 0.000}
{"conformer": "2", "shape": "C1-C2-O3-C4 -177°; C2-O3-C4-S5 -79°; S5-C6-C7-N8 -66°; C6-C7-N8-C9 -68°; C7-N8-C9-C10 165°", "relative_energy_ev": 0.004}
{"conformer": "3", "shape": "C1-C2-O3-C4 -177°; C2-O3-C4-S5 -81°; S5-C6-C7-N8 167°; C6-C7-N8-C9 -78°; C7-N8-C9-C10 170°", "relative_energy_ev": 0.019}
{"conformer": "4", "shape": "C1-C2-O3-C4 -178°; C2-O3-C4-S5 -79°; S5-C6-C7-N8 -69°; C6-C7-N8-C9 -177°; C7-N8-C9-C10 -165°", "relative_energy_ev": 0.023}
{"conformer": "5", "shape": "C1-C2-O3-C4 -179°; C2-O3-C4-S5 -79°; S5-C6-C7-N8 162°; C6-C7-N8-C9 72°; C7-N8-C9-C10 -169°", "relative_energy_ev": 0.037}

**NC(=O)N1C[C@@H](Cc2ccccc2)CC1=O**

{"conformer": "1", "shape": "H17-N1-C2-O3 -176°; N1-C2-N4-C5 -179°; C5-C6-C7-C8 58°; C6-C7-C8-C9 90°; hydrogen bond N1-H···O16 1.91 Å", "relative_energy_ev": 0.000}
{"conformer": "2", "shape": "H17-N1-C2-O3 177°; N1-C2-N4-C5 179°; C5-C6-C7-C8 -66°; C6-C7-C8-C9 103°; hydrogen bond N1-H···O16 1.91 Å", "relative_energy_ev": 0.002}
{"conformer": "3", "shape": "H17-N1-C2-O3 176°; N1-C2-N4-C5 -180°; C5-C6-C7-C8 178°; C6-C7-C8-C9 75°; hydrogen bond N1-H···O16 1.91 Å", "relative_energy_ev": 0.002}
{"conformer": "4", "shape": "H17-N1-C2-O3 -176°; N1-C2-N4-C5 -179°; C5-C6-C7-C8 -178°; C6-C7-C8-C9 77°; hydrogen bond N1-H···O16 1.92 Å", "relative_energy_ev": 0.008}
{"conformer": "5", "shape": "H17-N1-C2-O3 -174°; N1-C2-N4-C5 180°; C5-C6-C7-C8 -62°; C6-C7-C8-C9 98°; hydrogen bond N1-H···O16 1.92 Å", "relative_energy_ev": 0.010}

**N[C@@H]1CCN(Cc2ccccc2)C1**

{"conformer": "1", "shape": "H14-N1-C2-C3 179°; C4-N5-C6-C7 -176°; N5-C6-C7-C8 58°", "relative_energy_ev": 0.000}
{"conformer": "2", "shape": "H14-N1-C2-C3 179°; C4-N5-C6-C7 -67°; N5-C6-C7-C8 -59°", "relative_energy_ev": 0.007}
{"conformer": "3", "shape": "H14-N1-C2-C3 172°; C4-N5-C6-C7 175°; N5-C6-C7-C8 134°", "relative_energy_ev": 0.037}
{"conformer": "4", "shape": "H14-N1-C2-C3 -69°; C4-N5-C6-C7 68°; N5-C6-C7-C8 49°", "relative_energy_ev": 0.040}
{"conformer": "5", "shape": "H14-N1-C2-C3 65°; C4-N5-C6-C7 66°; N5-C6-C7-C8 -127°", "relative_energy_ev": 0.044}

**CC(=O)OCN(C)C(=O)CCC#N**

{"conformer": "1", "shape": "C1-C2-O4-C5 -179°; C2-O4-C5-N6 -175°; O4-C5-N6-C7 80°; C5-N6-C8-O9 169°; N6-C8-C10-C11 180°", "relative_energy_ev": 0.000}
{"conformer": "2", "shape": "C1-C2-O4-C5 177°; C2-O4-C5-N6 179°; O4-C5-N6-C7 -72°; C5-N6-C8-O9 8°; N6-C8-C10-C11 -179°", "relative_energy_ev": 0.033}
{"conformer": "3", "shape": "C1-C2-O4-C5 179°; C2-O4-C5-N6 172°; O4-C5-N6-C7 79°; C5-N6-C8-O9 169°; N6-C8-C10-C11 170°", "relative_energy_ev": 0.034}
{"conformer": "4", "shape": "C1-C2-O4-C5 180°; C2-O4-C5-N6 -178°; O4-C5-N6-C7 78°; C5-N6-C8-O9 165°; N6-C8-C10-C11 -170°", "relative_energy_ev": 0.044}

**CCOCc1cnc(Cl)c(C(F)(F)NC(C)=O)n1**

{"conformer": "1", "shape": "C1-C2-O3-C4 -178°; C2-O3-C4-C5 -178°; O3-C4-C5-C6 3°; C8-C10-C11-F12 57°; C10-C11-N14-C15 -180°", "relative_energy_ev": 0.000}
{"conformer": "2", "shape": "C1-C2-O3-C4 -178°; C2-O3-C4-C5 78°; O3-C4-C5-C6 22°; C8-C10-C11-F12 57°; C10-C11-N14-C15 180°", "relative_energy_ev": 0.033}
{"conformer": "3", "shape": "C1-C2-O3-C4 -71°; C2-O3-C4-C5 -170°; O3-C4-C5-C6 1°; C8-C10-C11-F12 56°; C10-C11-N14-C15 -180°", "relative_energy_ev": 0.050}
{"conformer": "4", "shape": "C1-C2-O3-C4 -68°; C2-O3-C4-C5 97°; O3-C4-C5-C6 24°; C8-C10-C11-F12 57°; C10-C11-N14-C15 -179°", "relative_energy_ev": 0.093}
{"conformer": "5", "shape": "C1-C2-O3-C4 -174°; C2-O3-C4-C5 76°; O3-C4-C5-C6 -171°; C8-C10-C11-F12 56°; C10-C11-N14-C15 -177°; hydrogen bond N14-H···N18 2.06 Å", "relative_energy_ev": 0.109}